# Enthalpies of isomers (computed, gas phase, 298.15 K)

## C7H9N (±0.8 kJ/mol)

isomer	relative enthalpy (kJ/mol)
C#C/C(CC=C)=N\C	0.0
C#C/C(CC=C)=N/C	14.4

## C6H11NO2 (±1.7 kJ/mol)

isomer	relative enthalpy (kJ/mol)
CC/C=C(\O)CC(N)=O	0.0
C/C=C(\O)CNC(C)=O	9.7
CC(=O)/C=C(\O)CCN	29.1
CC(=O)N/C=C(/C)CO	32.0
C/C(=C\C(=O)O)N(C)C	33.3
C/C(=C\N(C)C)C(=O)O	47.0
NC/C=C/C(=O)CCO	104.1
NCCC(=O)/C=C/CO	111.3
COCC(=O)/C=C/CN	163.4
NCC/C(O)=C/[C@H]1CO1	187.9
C/C(=C\C(C)C)[N+](=O)[O-]	307.9
C/C(=C\[N+](=O)[O-])C(C)C	317.8

## C6H13NO4 (±2 kJ/mol)

isomer	relative enthalpy (kJ/mol)
NC(=O)[C@H](O)[C@H](O)CCCO	0.0
CO[C@](O)(CCN)OC(C)=O	12.3
COC(=O)[C@H](O)[C@@H](O)CCN	40.4
CO[C@](O)(CN)COC(C)=O	43.0
COC(=O)C[C@](O)(CN)OC	56.2
CO[C@](O)(CN(C)C)C(=O)O	57.0
COC(=O)[C@](O)(CCN)OC	73.1
CO[C@](O)(C[N+](=O)[O-])C(C)C	307.3

## C5H6F3NS (±0.8 kJ/mol)

isomer	relative enthalpy (kJ/mol)
CS/N=C/C=C/C(F)(F)F	0.0
CS/N=C\C=C\C(F)(F)F	6.7
CS/N=C/C=C\C(F)(F)F	9.7
CS/N=C\C=C/C(F)(F)F	17.8

## C10H16O2 (±2 kJ/mol)

isomer	relative enthalpy (kJ/mol)
CC(C)(C)C1=CCC[C@H]1C(=O)O	0.0
C=CC1(C(=O)OC)CCCCC1	54.7
C=C[C@H](CC)C[C@@H](C=C)C(=O)O	91.3
CC(C)(C)c1cocc1CCO	102.6
CO[C@H]1CCC=C[C@H]1CC(C)=O	111.8
C=CC[C@H](CC1CC1)OC(C)=O	140.6
C#CCCC(=O)OCC(C)(C)C	154.0
CC(C)(C)CC(=O)/C=C/[C@H]1CO1	198.6

## C11H17N3O (±1 kJ/mol)

isomer	relative enthalpy (kJ/mol)
O[C@H](c1ccccn1)[C@@H]1CCNCCN1	0.0
O[C@H](c1ccccn1)[C@H]1CCNCCN1	0.0

## C6H9NO3S (±2 kJ/mol)

isomer	relative enthalpy (kJ/mol)
O=C(O)N1CC[C@H](S)CC1=O	0.0
CS[C@H]1CC(=O)N(C(=O)O)C1	6.6
CS[C@H]1C(=O)NC(=O)[C@@H]1CO	53.1
COC(=O)N1C[C@H](S)CC1=O	69.7
O=C(O)[C@H]1CCN(S)C(=O)C1	78.3
COC[C@H]1C(=O)NC(=O)[C@@H]1S	89.3
C[C@H]1C(=O)NC(=O)[C@@H]1[S@@](C)=O	95.3
CC(=O)O[C@H]1CC(=O)N(S)C1	101.9
CS[C@H]1C(=O)N[C@@H]1OC(C)=O	119.8
COC(=O)[C@H]1NC(=O)[C@@H]1SC	156.1
CC(=O)ON1C[C@H](S)CC1=O	215.8
O=C1CC[C@H]([N+](=O)[O-])C[C@H]1S	364.2

## C12H17N3O2 (±1.1 kJ/mol)

isomer	relative enthalpy (kJ/mol)
CN[C@H]1Cc2nnoc2[C@H]1C(=O)C1CCCC1	0.0
CN[C@H]1Cc2nnoc2[C@@H]1C(=O)C1CCCC1	2.0